Distorted molecules: calculated positions (Å) and forces (eV/Å, ±0.009); atoms in the order of the SMILES, hydrogens last

CN(C)/C=N/C[SiH3]

Energy above the relaxed shape: 2.954 eV

19
positions, forces
C 1.390 0.032 -1.927 -0.506 -9.802 5.678
N 1.476 -0.045 -0.432 1.064 -0.964 1.464
C 2.758 -0.052 0.199 3.543 0.150 -0.189
C 0.452 0.245 0.367 -4.830 -0.169 0.441
N -0.740 0.591 -0.160 1.740 -0.994 1.984
C -1.893 0.696 0.825 2.243 1.625 0.752
Si -3.207 -0.666 0.586 3.058 0.251 -2.190
H 1.433 0.919 -2.018 1.588 11.424 -3.143
H 0.420 -0.263 -2.032 -2.596 -0.896 -1.138
H 2.058 -0.730 -2.185 1.305 -0.224 -1.483
H 2.848 -0.238 1.320 -1.057 -0.250 -1.451
H 3.219 1.021 0.164 -0.215 -1.797 -0.468
H 3.487 -0.879 -0.325 -1.611 2.244 1.157
H 0.505 -0.023 1.511 0.405 0.749 -2.101
H -1.456 0.816 1.925 -0.948 -0.739 -1.778
H -2.201 1.744 0.622 -0.692 -0.704 0.180
H -2.413 -1.906 0.833 -0.522 0.032 0.118
H -4.239 -0.413 1.460 -1.838 0.111 1.303
H -3.565 -0.651 -0.894 -0.134 -0.044 0.863

C=C[C@H](c1ccccc1)c1ccc(C)cc1

Energy above the relaxed shape: 0.448 eV

32
positions, forces
C 0.188 3.330 0.353 0.943 0.521 -0.793
C 0.239 2.448 -0.647 0.640 0.356 -0.044
C -0.467 1.140 -0.702 -0.829 -0.904 0.352
C -1.369 0.908 0.527 -1.274 1.253 -1.747
C -2.728 1.354 0.512 1.861 0.221 -2.304
C -3.521 1.212 1.598 -2.821 1.290 -1.013
C -3.065 0.652 2.736 0.800 -1.376 2.327
C -1.754 0.191 2.792 0.462 0.394 -0.482
C -0.904 0.357 1.664 -0.120 -1.130 2.248
C 0.470 -0.056 -0.918 -0.237 0.943 -0.174
C 1.796 -0.025 -0.498 0.448 -1.463 0.074
C 2.622 -1.165 -0.655 -3.056 0.646 -1.086
C 2.108 -2.309 -1.319 1.074 1.131 0.785
C 3.018 -3.454 -1.525 0.865 -0.391 -1.788
C 0.803 -2.311 -1.770 -0.420 1.376 0.431
C -0.011 -1.177 -1.569 -0.379 -1.009 -0.374
H 0.780 4.252 0.316 -0.311 -0.406 -0.077
H -0.373 3.164 1.233 -0.590 -0.189 0.692
H 0.892 2.643 -1.505 -0.251 0.061 0.227
H -1.137 1.170 -1.577 0.136 -0.031 0.154
H -3.091 1.811 -0.434 0.125 -0.331 0.859
H -4.571 1.573 1.520 0.881 -0.353 0.191
H -3.714 0.501 3.604 0.233 0.185 -0.384
H -1.364 -0.246 3.705 -0.057 -0.025 -0.181
H 0.096 -0.031 1.718 0.321 -0.006 0.018
H 2.172 0.829 0.025 0.168 0.400 0.102
H 3.601 -1.094 -0.316 1.664 -0.242 0.511
H 3.733 -3.586 -0.742 0.325 0.024 0.687
H 3.639 -3.366 -2.468 -0.743 0.130 0.875
H 2.466 -4.365 -1.637 -0.305 -0.603 0.007
H 0.399 -3.156 -2.271 -0.196 -0.597 -0.312
H -1.059 -1.215 -1.914 0.642 0.126 0.218